One bond to hydrogen stretched or pressed, computed positions (Å) and forces (kcal/mol/Å, ±0.2). Atoms in the order of the SMILES, hydrogens last

molecule	bond	relaxed length (Å)	length (Å)	force on H, away from its neighbour (kcal/mol/Å)	energy above the relaxed shape (kcal/mol)
CC(C)/C=C/C=C/S	C2–H12	1.093	1.203	-58.5	3.6

CC(C)/C=C/C=C/S

20
positions, forces
C 2.493 0.834 -0.209 0.6 -1.6 1.9
C 1.527 -0.349 -0.270 7.6 -29.2 41.8
C 1.807 -1.198 -1.508 0.3 -1.7 2.4
C 0.110 0.132 -0.272 -0.1 -1.3 2.0
C -0.803 -0.153 0.667 0.0 0.1 0.2
C -2.170 0.329 0.638 -0.2 0.0 -0.3
C -3.067 0.035 1.590 -0.4 0.2 0.1
S -4.736 0.552 1.665 0.2 -0.1 -0.1
H 2.354 1.480 -1.077 -0.3 -0.2 -0.2
H 2.330 1.432 0.687 0.0 -0.2 -0.3
H 3.527 0.488 -0.211 -0.4 0.2 0.0
H 1.689 -1.029 0.709 -8.1 33.1 -47.5
H 1.148 -2.064 -1.550 0.3 0.4 0.0
H 1.649 -0.609 -2.414 -0.2 0.5 -0.1
H 2.840 -1.547 -1.512 -0.2 0.0 -0.1
H -0.182 0.761 -1.112 0.7 -0.5 0.4
H -0.520 -0.779 1.509 0.2 0.1 -0.3
H -2.458 0.952 -0.202 -0.1 0.1 -0.1
H -2.790 -0.585 2.434 0.0 -0.2 0.0
H -4.732 1.256 0.527 0.0 0.0 0.1